## Geometry of CO[C@H]1C[C@@H](Cl)CC[C@H]1S(C)(=O)=O, C8H15ClO3S (calculated, gas phase, Å, at the energy minimum)

Rotational constants (GHz): 1.098, 0.441, 0.384

28
C8H15ClO3S
Cl 2.9684 -0.5403 -0.5849
H 1.3075 -2.7882 0.7359
H -0.8149 1.5733 1.0274
H 2.2967 2.1770 -0.8866
H -3.2976 -0.3920 -2.1545
H -0.1743 2.2545 -1.2870
C 2.2456 0.6194 0.5905
C 1.5989 1.7793 -0.1517
S -2.3392 0.6069 -0.3243
C -2.2601 -0.2813 -1.8463
O -2.8313 1.9234 -0.6223
H 0.4698 0.6319 -1.5775
H -0.4027 -2.9727 1.2149
H 1.7373 -0.9783 1.9455
H 3.0985 0.9769 1.1618
H -0.7640 -0.7616 1.6926
C 0.2731 -2.7113 0.3961
H 1.0796 0.5904 2.3626
C 0.2822 1.3864 -0.8133
H 1.4101 2.5697 0.5815
C -0.0833 -0.4283 0.9019
O -3.0213 -0.2079 0.6414
C 1.2730 -0.0873 1.5254
H -1.7144 0.3085 -2.5768
H 0.1250 -3.4055 -0.4261
O -0.0183 -1.4218 -0.1009
H -1.7890 -1.2420 -1.6730
C -0.6552 0.8208 0.2476